Heats of reaction, calculated (isolated molecules, 298.15 K, from a machine-learned potential, ±0.7 kcal/mol)

{"reaction": "CN(C)C(CF)C(=O)NCC=O + hydrogen ([H][H]) = CN(C)C(CF)C(=O)NCCO", "type": "hydrogenation of the C=O bond", "delta_h_kcal_per_mol": -18.9}
{"reaction": "CN(C)C(CS)C(=O)NCCN + chlorine (ClCl) = CN(C)C(CS)C(=O)NCC(N)Cl + hydrogen chloride (Cl)", "type": "chlorination of a saturated carbon", "delta_h_kcal_per_mol": -34.5}
{"reaction": "CN(C)CC(CN)C(=O)NCF + methane (C) = ethylamine (CCN) + CN(C)CCC(=O)NCF", "type": "exchange of groups with methane", "delta_h_kcal_per_mol": 5.6}
{"reaction": "CN(C)CC(Cc1ccccc1)C(=O)NCS + chlorine (ClCl) = CN(C)CC(Cc1ccc(Cl)cc1)C(=O)NCS + hydrogen chloride (Cl)", "type": "chlorination of the aromatic ring", "delta_h_kcal_per_mol": -29.9}